# Proton affinities (calculated, isolated molecules, 298.15 K, machine-learned potential, ±0.02 eV)

## N#Cc1nccc(S)n1

ion formed: atom | proton affinity (eV)
- N#Cc1nc(S)cc[nH+]1: N | 8.868
- N#Cc1nccc(S)[nH+]1: N | 8.623
- [NH+]#Cc1nccc(S)n1: N | 8.170
- N#Cc1nccc([SH2+])n1: S | 7.278

## NCC=CC=CCO

- [NH3+]CC=CC=CCO: N | 9.729

## C=CC=CCOC=C

- C=CC=CC[OH+]C=C: O | 8.272

## C#CC=CC(C=O)SC

- C#CC=CC(C=O)[SH+]C: S | 8.566

## CC(=O)c1cc(F)no1

- CC(=O)c1cc(F)[nH+]o1: N | 8.319